Isomers of C16H19N3O3, calculated (gas phase, 298.15 K, machine-learned potential, ±0.3 kcal/mol):

isomer,relative enthalpy (kcal/mol)
CO[C@@H](Oc1cnc[nH]1)[C@]12CCCC[C@H]1c1cccnc1O2,0.2
CO[C@@H](Oc1cnc[nH]1)[C@@]12CCCC[C@@H]1c1cccnc1O2,0.0
CO[C@@H](Oc1cnc[nH]1)[C@@]12CCCC[C@H]1c1cccnc1O2,11.8
CO[C@@H](Oc1cnc[nH]1)[C@]12CCCC[C@@H]1c1cccnc1O2,10.1